Computed conformers (isolated molecules, atoms numbered as in the SMILES, hydrogens last, ±0.4 kJ/mol)

**N#C[C@@H]1CC[C@@H](Cl)C1=O**

conformer: shape; energy above the lowest (kJ/mol)
- 1: differs in other angles; 0.00
- 2: differs in other angles; 2.44

**CC(C)C[C@@H](O)CC(=O)O**

conformer: shape | energy above the lowest (kJ/mol)
- 1: C1-C2-C4-C5 64°; C2-C4-C5-O6 -73°; C4-C5-O6-H21 -172°; C4-C5-C7-C8 175°; C5-C7-C8-O9 10°; hydrogen bond O6-H···O9 2.12 Å | 0.00
- 2: C1-C2-C4-C5 -59°; C2-C4-C5-O6 -176°; C4-C5-O6-H21 -44°; C4-C5-C7-C8 -52°; C5-C7-C8-O9 130°; hydrogen bond O10-H···O6 1.85 Å | 5.54
- 3: C1-C2-C4-C5 61°; C2-C4-C5-O6 60°; C4-C5-O6-H21 -170°; C4-C5-C7-C8 71°; C5-C7-C8-O9 16° | 5.92
- 4: C1-C2-C4-C5 -179°; C2-C4-C5-O6 59°; C4-C5-O6-H21 -48°; C4-C5-C7-C8 -56°; C5-C7-C8-O9 135°; hydrogen bond O10-H···O6 1.83 Å | 6.20
- 5: C1-C2-C4-C5 -55°; C2-C4-C5-O6 -179°; C4-C5-O6-H21 -75°; C4-C5-C7-C8 172°; C5-C7-C8-O9 -39° | 6.74